Proton affinity by substituent, calculated (isolated molecules, 298.15 K, from a machine-learned potential, ±0.4 kcal/mol)

| substituent | molecule | product | proton affinity (kcal/mol) |
| --- | --- | --- | --- |
| tert-butyl | CC(C)(C)CCCO | CC(C)(C)CCC[OH2+] | 190.4 |
| 4-cyanophenyl | N#Cc1ccc(CCCO)cc1 | N#Cc1ccc(CCC[OH2+])cc1 | 190.7 |
| ethyl | CCCCCO | CCCCC[OH2+] | 190.8 |
| 2-thienyl | OCCCc1cccs1 | [OH2+]CCCc1cccs1 | 199.6 |
| 2-hydroxyethyl | OCCCCCO | OCCCCC[OH2+] | 211.4 |